Geometry and vibrations (calculated, gas phase, Å, at the energy minimum)

COC(=O)c1cc(C(C)(C)C)oc1SC, C11H16O3S:

Frequencies (harmonic, cm-1): 34, 40, 74, 86, 90, 114, 128, 158, 181, 215, 220, 222, 242, 255, 275, 282, 285, 320, 344, 357, 401, 435, 453, 520, 577, 643, 651, 699, 735, 791, 810, 840, 845, 948, 957, 962, 966, 980, 981, 998, 1050, 1054, 1094, 1115, 1176, 1186, 1220, 1224, 1247, 1256, 1296, 1328, 1363, 1398, 1400, 1417, 1428, 1474, 1480, 1484, 1489, 1494, 1495, 1496, 1508, 1509, 1510, 1525, 1576, 1645, 1758, 3032, 3033, 3037, 3060, 3064, 3109, 3112, 3115, 3117, 3119, 3122, 3145, 3156, 3158, 3178, 3276
Zero-point energy: 6.921 eV
Entropy at 298.15 K (vibrations below 60 cm^-1 counted as 60): 549.7 J/(mol K)
Rotational constants (GHz): 0.690, 0.379, 0.259

31
COC(=O)c1cc(C(C)(C)C)oc1SC C11H16O3S
C 0.079 -4.612 -2.094
O -0.160 -3.276 -1.639
C 0.770 -2.813 -0.784
O 1.727 -3.459 -0.421
C 0.488 -1.455 -0.349
C -0.577 -0.562 -0.719
C -0.382 0.584 -0.030
C -1.098 1.892 0.063
C -2.283 1.876 -0.897
C -1.598 2.102 1.496
C -0.143 3.029 -0.316
O 0.751 0.462 0.757
C 1.261 -0.773 0.550
S 2.701 -1.249 1.386
C 2.969 0.235 2.376
H -0.766 -4.858 -2.726
H 0.142 -5.294 -1.251
H 1.007 -4.659 -2.658
H -1.372 -0.772 -1.412
H -2.813 2.826 -0.838
H -2.984 1.080 -0.643
H -1.954 1.732 -1.926
H -2.115 3.059 1.573
H -2.291 1.311 1.782
H -0.768 2.103 2.201
H -0.664 3.986 -0.255
H 0.711 3.060 0.359
H 0.227 2.901 -1.333
H 2.140 0.407 3.055
H 3.125 1.105 1.746
H 3.872 0.034 2.948

N[C@H](O)/C=C/C(=O)F, C4H6FNO2:

Frequencies (harmonic, cm-1): 49, 125, 140, 164, 258, 312, 350, 395, 504, 531, 573, 676, 738, 815, 866, 886, 920, 1020, 1090, 1115, 1187, 1251, 1271, 1298, 1314, 1411, 1435, 1666, 1704, 1867, 3072, 3204, 3221, 3511, 3608, 3812
Zero-point energy: 2.874 eV
Entropy at 298.15 K (vibrations below 60 cm^-1 counted as 60): 378.3 J/(mol K)
Rotational constants (GHz): 4.805, 0.965, 0.834

14
N[C@H](O)/C=C/C(=O)F C4H6FNO2
N 2.195 -0.305 0.000
C 0.901 -0.851 -0.308
O 0.562 -0.870 -1.683
C -0.125 -0.143 0.533
C -1.282 0.314 0.054
C -2.268 1.020 0.880
O -3.303 1.473 0.521
F -1.889 1.132 2.171
H 2.910 -0.752 -0.557
H 2.229 0.692 -0.170
H 0.911 -1.905 -0.025
H 0.600 0.032 -2.013
H 0.125 -0.017 1.577
H -1.565 0.180 -0.980

NN(/C=C/NO)[C@]1(NO)CCCN(CO/C=N\O)[C@@H]1C(F)(F)F, C10H19F3N6O4:

Frequencies (harmonic, cm-1): 12, 24, 35, 48, 55, 85, 90, 105, 116, 130, 146, 168, 173, 188, 197, 235, 258, 269, 277, 301, 311, 323, 330, 337, 353, 365, 380, 390, 400, 418, 426, 466, 480, 498, 512, 533, 554, 572, 583, 620, 679, 698, 731, 763, 772, 835, 843, 855, 863, 873, 890, 908, 923, 942, 943, 964, 987, 1000, 1008, 1025, 1049, 1056, 1071, 1094, 1111, 1147, 1160, 1171, 1187, 1207, 1220, 1223, 1243, 1258, 1277, 1295, 1296, 1316, 1333, 1338, 1340, 1346, 1353, 1363, 1368, 1370, 1385, 1395, 1402, 1406, 1433, 1446, 1468, 1493, 1506, 1512, 1521, 1537, 1661, 1717, 1734, 2995, 3038, 3044, 3080, 3083, 3090, 3103, 3121, 3152, 3182, 3207, 3247, 3450, 3482, 3511, 3598, 3812, 3829, 3841
Zero-point energy: 9.109 eV
Entropy at 298.15 K (vibrations below 60 cm^-1 counted as 60): 666.8 J/(mol K)
Rotational constants (GHz): 0.348, 0.186, 0.157

42
NN(/C=C/NO)[C@]1(NO)CCCN(CO/C=N\O)[C@@H]1C(F)(F)F C10H19F3N6O4
N 1.008 -1.529 -1.615
N 1.127 -1.292 -0.220
C 2.478 -1.253 0.173
C 3.527 -1.597 -0.583
N 4.819 -1.749 -0.025
O 5.685 -0.748 -0.618
C 0.283 -0.188 0.261
N 0.512 0.982 -0.608
O 1.669 1.697 -0.166
C 0.532 0.114 1.744
C -0.487 1.102 2.311
C -1.920 0.705 2.000
N -2.036 0.508 0.562
C -3.332 0.681 -0.037
O -3.181 1.064 -1.397
C -2.646 2.292 -1.548
N -1.963 2.663 -2.553
O -1.779 1.610 -3.458
C -1.208 -0.550 0.021
C -1.590 -1.963 0.519
F -2.923 -2.061 0.651
F -1.075 -2.297 1.703
F -1.230 -2.910 -0.353
H 0.230 -2.155 -1.763
H 0.818 -0.644 -2.077
H 2.635 -1.006 1.212
H 3.432 -1.861 -1.623
H 4.792 -1.493 0.956
H 6.418 -1.278 -0.940
H -0.248 1.641 -0.482
H 2.338 1.456 -0.812
H 1.519 0.553 1.847
H 0.513 -0.818 2.303
H -0.302 2.092 1.889
H -0.348 1.178 3.389
H -2.211 -0.186 2.569
H -2.601 1.507 2.283
H -3.851 1.460 0.528
H -3.952 -0.211 -0.079
H -2.830 3.029 -0.776
H -1.237 2.025 -4.132
H -1.385 -0.572 -1.056